**Isomers of C9H14FN2O6P (computed, gas phase, 298.15 K, machine-learned potential, ±1.2 kJ/mol)**

isomer                                                           ΔH relative to the lowest isomer listed (kJ/mol)
CP(C)[C@@H](OC(=O)[C@@H]1[C@@H](C(=O)O)C[C@@]1(N)F)[N+](=O)[O-]  0.0
CP(C)[C@@H](OC(=O)[C@@H]1[C@H](C(=O)O)C[C@@]1(N)F)[N+](=O)[O-]   10.4
CP(C)[C@@H](OC(=O)[C@H]1[C@@H](C(=O)O)C[C@@]1(N)F)[N+](=O)[O-]   14.5
CP(C)[C@@H](OC(=O)[C@@H]1[C@@H](C(=O)O)C[C@]1(N)F)[N+](=O)[O-]   14.9